# Geometry of CC(=O)[C@H]1CCO[C@](F)(C(=O)c2ocnc2CCO)C1, C13H16FNO5 (computed, isolated molecules, Å, at the energy minimum)

Rotational constants (GHz): 0.810, 0.165, 0.155

36
CC(=O)[C@H]1CCO[C@](F)(C(=O)c2ocnc2CCO)C1
H 0.9143 1.9074 -1.5075
O 0.7209 1.2789 1.1282
C 0.7528 -2.8946 0.4608
N 0.5043 -3.5333 1.6646
H -0.2894 -2.6924 3.4531
C 0.3980 -1.5809 0.5934
H -3.0224 1.8729 -1.1701
H 0.1155 4.5916 1.0534
C -2.9331 2.9555 -1.2572
C -0.0583 0.8946 0.0681
H 2.1271 -6.5757 -1.5548
H 0.6659 -3.4439 -1.5858
C 1.4838 -5.0866 -0.4786
H 1.1081 2.7362 2.4581
C -0.4552 3.2849 -0.5682
O -0.0721 -1.3942 1.8684
C 0.3782 2.5685 1.6718
C 1.3138 -3.6027 -0.7232
H 2.1632 -5.2557 0.3590
C 0.4371 3.6495 0.6131
H -2.6097 3.1825 -2.2729
H 0.5225 -5.5381 -0.2239
H 1.4653 3.7604 0.2653
F -1.3820 0.7138 0.4997
H -0.2783 3.9853 -1.3915
H -3.8994 3.4080 -1.0584
C 0.4466 -0.4894 -0.3672
H 2.2756 -3.1633 -0.9919
C -0.0840 1.8877 -1.0732
O 2.0048 -5.6343 -1.6816
H -0.6154 2.5114 2.1137
O 0.8680 -0.6713 -1.4920
H -0.7620 1.5257 -1.8431
C 0.0284 -2.6026 2.4298
O -2.2958 3.9955 0.7802
C -1.9370 3.4490 -0.2396